Conformers (calculated, gas phase, atoms numbered as in the SMILES, hydrogens last, ±0.4 kJ/mol):

N[C@H]1N[C@@H](NO)Nc2cccc(Br)c21

| conformer | shape | energy above the lowest (kJ/mol) |
| --- | --- | --- |
| 1 | H15-N1-C2-N3 55°; N3-C4-N5-O6 -61°; C4-N5-O6-H21 -128°; hydrogen bond N5-H···N1 2.17 Å | 0.0 |
| 2 | H15-N1-C2-N3 168°; N3-C4-N5-O6 -168°; C4-N5-O6-H21 -129° | 1.6 |
| 3 | H15-N1-C2-N3 54°; N3-C4-N5-O6 88°; C4-N5-O6-H21 -82°; hydrogen bond O6-H···N1 1.86 Å | 1.9 |
| 4 | H15-N1-C2-N3 179°; N3-C4-N5-O6 174°; C4-N5-O6-H21 122° | 6.6 |
| 5 | H15-N1-C2-N3 64°; N3-C4-N5-O6 -59°; C4-N5-O6-H21 43°; hydrogen bond O6-H···N3 2.22 Å | 10.4 |

N[C@H]1N[C@H]2[C@@H]1CCCC[C@H]2C(=O)Cn1nnc(B(O)O)c1F

| conformer | shape | energy above the lowest (kJ/mol) |
| --- | --- | --- |
| 1 | H23-N1-C2-N3 72°; C9-C10-C11-O12 56°; C10-C11-C13-N14 -40°; C11-C13-N14-N15 90°; N16-C17-B18-O19 -178° | 0.0 |
| 2 | H23-N1-C2-N3 -179°; C9-C10-C11-O12 113°; C10-C11-C13-N14 -34°; C11-C13-N14-N15 -62°; N16-C17-B18-O19 0° | 6.6 |
| 3 | H23-N1-C2-N3 -82°; C9-C10-C11-O12 39°; C10-C11-C13-N14 98°; C11-C13-N14-N15 -69°; N16-C17-B18-O19 1° | 12.2 |
| 4 | H23-N1-C2-N3 -49°; C9-C10-C11-O12 -125°; C10-C11-C13-N14 129°; C11-C13-N14-N15 -82°; N16-C17-B18-O19 -1° | 22.9 |
| 5 | H23-N1-C2-N3 -60°; C9-C10-C11-O12 -150°; C10-C11-C13-N14 58°; C11-C13-N14-N15 -108°; N16-C17-B18-O19 174° | 32.3 |

N[C@H]1NC[C@H](Cl)[C@H]1S(=O)(=O)N[C@H]1C[C@@H]2CCCS[C@@H]2C1

| conformer | shape | energy above the lowest (kJ/mol) |
| --- | --- | --- |
| 1 | H21-N1-C2-N3 71°; C5-C7-S8-O9 -55°; C7-S8-N11-C12 78°; S8-N11-C12-C13 154°; C13 on C14 axial; C20 on C19 equatorial; hydrogen bond N1-H···O10 2.27 Å; hydrogen bond N11-H···N1 2.27 Å | 0.0 |
| 2 | H21-N1-C2-N3 -166°; C5-C7-S8-O9 49°; C7-S8-N11-C12 -64°; S8-N11-C12-C13 164°; C13 on C14 axial; C20 on C19 equatorial; hydrogen bond N1-H···O10 2.24 Å | 13.5 |
| 3 | H21-N1-C2-N3 164°; C5-C7-S8-O9 -70°; C7-S8-N11-C12 82°; S8-N11-C12-C13 -54°; C13 on C14 axial; C20 on C19 equatorial; hydrogen bond N3-H···O10 2.22 Å; hydrogen bond N11-H···N1 2.22 Å | 16.9 |
| 4 | H21-N1-C2-N3 75°; C5-C7-S8-O9 -61°; C7-S8-N11-C12 72°; S8-N11-C12-C13 147°; hydrogen bond N11-H···N1 2.24 Å | 18.9 |
| 5 | H21-N1-C2-N3 51°; C5-C7-S8-O9 45°; C7-S8-N11-C12 141°; S8-N11-C12-C13 -70°; C13 on C14 axial; C20 on C19 equatorial; hydrogen bond N1-H···O10 2.22 Å | 21.2 |

N[C@H]1NC[C@H](Cl)[C@@H]1S(=O)(=O)N[C@H]1C[C@H]2CCCS[C@H]2C1

| conformer | shape | energy above the lowest (kJ/mol) |
| --- | --- | --- |
| 1 | H21-N1-C2-N3 61°; C5-C7-S8-O9 -88°; C7-S8-N11-C12 101°; S8-N11-C12-C13 85°; C13 on C14 axial; C20 on C19 equatorial | 0.0 |
| 2 | H21-N1-C2-N3 -55°; C5-C7-S8-O9 160°; C7-S8-N11-C12 -110°; S8-N11-C12-C13 162°; C13 on C14 axial; C20 on C19 equatorial | 4.8 |
| 3 | H21-N1-C2-N3 62°; C5-C7-S8-O9 -66°; C7-S8-N11-C12 -114°; S8-N11-C12-C13 162° | 19.7 |
| 4 | H21-N1-C2-N3 -32°; C5-C7-S8-O9 -43°; C7-S8-N11-C12 71°; S8-N11-C12-C13 146° | 20.0 |
| 5 | H21-N1-C2-N3 56°; C5-C7-S8-O9 53°; C7-S8-N11-C12 -97°; S8-N11-C12-C13 73° | 20.5 |

N[C@H]1NC[C@@H](Cl)[C@H]1S(=O)(=O)N[C@@H]1C[C@@H]2CCCS[C@H]2C1

| conformer | shape | energy above the lowest (kJ/mol) |
| --- | --- | --- |
| 1 | H21-N1-C2-N3 52°; C5-C7-S8-O9 170°; C7-S8-N11-C12 -71°; S8-N11-C12-C13 -147°; C13 on C14 equatorial; C20 on C19 equatorial; hydrogen bond N1-H···O9 2.15 Å | 0.0 |
| 2 | H21-N1-C2-N3 -83°; C5-C7-S8-O9 -168°; C7-S8-N11-C12 104°; S8-N11-C12-C13 -162°; C13 on C14 equatorial; C20 on C19 equatorial | 1.2 |
| 3 | H21-N1-C2-N3 159°; C5-C7-S8-O9 -163°; C7-S8-N11-C12 -104°; S8-N11-C12-C13 -161°; C13 on C14 equatorial; C20 on C19 equatorial | 4.5 |
| 4 | H21-N1-C2-N3 -67°; C5-C7-S8-O9 75°; C7-S8-N11-C12 -112°; S8-N11-C12-C13 -76°; C13 on C14 equatorial; C20 on C19 equatorial | 4.8 |
| 5 | H21-N1-C2-N3 -166°; C5-C7-S8-O9 73°; C7-S8-N11-C12 -122°; S8-N11-C12-C13 -163°; C13 on C14 equatorial; C20 on C19 equatorial; hydrogen bond N1-H···O9 2.15 Å | 10.0 |

N[C@H]1NC[C@]2([N+](=O)[O-])[C@H](CC[C@H]3CCCCC[C@H]32)N1

| conformer | shape | energy above the lowest (kJ/mol) |
| --- | --- | --- |
| 1 | H20-N1-C2-N3 57°; C4-C5-N6-O7 -159° | 0.0 |
| 2 | H20-N1-C2-N3 53°; C4-C5-N6-O7 -169°; hydrogen bond N3-H···O8 2.29 Å | 3.3 |
| 3 | H20-N1-C2-N3 171°; C4-C5-N6-O7 -170°; hydrogen bond N3-H···O8 2.28 Å | 7.3 |
| 4 | H20-N1-C2-N3 55°; C4-C5-N6-O7 -170°; hydrogen bond N3-H···O8 2.28 Å | 13.8 |